## Reaction enthalpies from bond strengths, computed (gas phase, 298.15 K, bond dissociation enthalpies in kcal/mol, ±0.6 kcal/mol)

NCCCc1ccc(C(F)(F)F)cc1 + chloromethane (CCl) → CCc1ccc(C(F)(F)F)cc1 + NCCCl
Broken: C-C in NCCCc1ccc(C(F)(F)F)cc1 78.6, C-Cl in chloromethane (CCl) 83.6
Formed: C-C in CCc1ccc(C(F)(F)F)cc1 77.8, C-Cl in NCCCl 86.0
ΔH = 162.2 - 163.8 = -1.6 kcal/mol

CN(C)C1COC(C#N)C1 + chloromethane (CCl) → trimethylamine (CN(C)C) + N#CC1CC(Cl)CO1
Broken: N-C in CN(C)C1COC(C#N)C1 77.8, C-Cl in chloromethane (CCl) 83.6
Formed: N-C in trimethylamine (CN(C)C) 78.8, C-Cl in N#CC1CC(Cl)CO1 81.8
ΔH = 161.4 - 160.6 = 0.8 kcal/mol